# Enthalpies of isomers (calculated, gas phase, 298.15 K, machine-learned potential, ±0.3 kcal/mol)

## C9H9ClS

isomer	ΔH relative to the lowest isomer listed (kcal/mol)
C/C(S)=C\c1ccc(Cl)cc1	2.5
C/C(S)=C/c1ccc(Cl)cc1	0.0

## C8H7ClF4N2O4S

isomer	ΔH relative to the lowest isomer listed (kcal/mol)
NC(=O)[C@H]1[C@H](C(=O)OC(F)(F)F)[C@](F)(/C=N/O)[C@@]1(S)Cl	1.0
NC(=O)[C@H]1[C@H](C(=O)OC(F)(F)F)[C@](F)(/C=N/O)[C@]1(S)Cl	0.0
NC(=O)[C@H]1[C@H](C(=O)OC(F)(F)F)[C@@](F)(/C=N/O)[C@]1(S)Cl	0.6
NC(=O)[C@H]1[C@H](C(=O)OC(F)(F)F)[C@@](F)(/C=N\O)[C@]1(S)Cl	3.4

## C17H19N3O3

isomer	ΔH relative to the lowest isomer listed (kcal/mol)
O=C(Nc1ccnc2ccccc12)[C@]12NC[C@@H](O)C[C@@H]1CCO2	5.5
O=C(Nc1ccnc2ccccc12)[C@]12NC[C@@H](O)C[C@H]1CCO2	0.0
O=C(Nc1ccnc2ccccc12)[C@]12NC[C@H](O)C[C@H]1CCO2	0.3
O=C(Nc1ccnc2ccccc12)[C@]12NC[C@H](O)C[C@@H]1CCO2	6.1